Conformers, computed (isolated molecules, atoms numbered as in the SMILES, hydrogens last, machine-learned potential, ±0.1 kcal/mol)

C#CC[C@@H](Br)C1CCC1

{"conformer": "1", "shape": "C2-C3-C4-Br5 -68°; C3-C4-C6-C7 169°", "relative_energy_kcal_per_mol": 0.00}
{"conformer": "2", "shape": "C2-C3-C4-Br5 172°; C3-C4-C6-C7 75°", "relative_energy_kcal_per_mol": 0.03}
{"conformer": "3", "shape": "C2-C3-C4-Br5 66°; C3-C4-C6-C7 69°", "relative_energy_kcal_per_mol": 0.21}
{"conformer": "4", "shape": "C2-C3-C4-Br5 172°; C3-C4-C6-C7 -175°", "relative_energy_kcal_per_mol": 1.03}
{"conformer": "5", "shape": "C2-C3-C4-Br5 65°; C3-C4-C6-C7 -173°", "relative_energy_kcal_per_mol": 1.14}

CS(=O)(=O)[C@@H]1CC[C@@H](C#N)C1=O

{"conformer": "1", "shape": "C1-S2-C5-C6 -175°", "relative_energy_kcal_per_mol": 0.00}
{"conformer": "2", "shape": "C1-S2-C5-C6 -176°", "relative_energy_kcal_per_mol": 0.04}
{"conformer": "3", "shape": "C1-S2-C5-C6 -61°", "relative_energy_kcal_per_mol": 4.37}
{"conformer": "4", "shape": "C1-S2-C5-C6 -71°", "relative_energy_kcal_per_mol": 4.42}
{"conformer": "5", "shape": "C1-S2-C5-C6 83°", "relative_energy_kcal_per_mol": 4.76}

CS(=O)(=O)[C@@H]1CC[C@H](C#N)C1=O

{"conformer": "1", "shape": "C1-S2-C5-C6 -179°", "relative_energy_kcal_per_mol": 0.00}
{"conformer": "2", "shape": "C1-S2-C5-C6 -177°", "relative_energy_kcal_per_mol": 1.92}
{"conformer": "3", "shape": "C1-S2-C5-C6 80°", "relative_energy_kcal_per_mol": 2.98}
{"conformer": "4", "shape": "C1-S2-C5-C6 -71°", "relative_energy_kcal_per_mol": 4.82}
{"conformer": "5", "shape": "C1-S2-C5-C6 -56°", "relative_energy_kcal_per_mol": 5.95}

C[S@@](=O)[C@@H]1C[C@H]1Cl

{"conformer": "1", "shape": "C1-S2-C4-C5 -80°", "relative_energy_kcal_per_mol": 0.00}
{"conformer": "2", "shape": "C1-S2-C4-C5 161°", "relative_energy_kcal_per_mol": 1.83}

C[S@@](=O)[C@H]1C[C@H]1Cl

{"conformer": "1", "shape": "C1-S2-C4-C5 88°", "relative_energy_kcal_per_mol": 0.00}
{"conformer": "2", "shape": "C1-S2-C4-C5 -139°", "relative_energy_kcal_per_mol": 0.80}

CS(=O)(=O)CC[C@@H](Cl)CF

{"conformer": "1", "shape": "C1-S2-C5-C6 179°; S2-C5-C6-C7 77°; C5-C6-C7-Cl8 62°; C6-C7-C9-F10 -53°", "relative_energy_kcal_per_mol": 0.00}
{"conformer": "2", "shape": "C1-S2-C5-C6 -171°; S2-C5-C6-C7 -63°; C5-C6-C7-Cl8 -175°; C6-C7-C9-F10 -47°", "relative_energy_kcal_per_mol": 0.28}
{"conformer": "3", "shape": "C1-S2-C5-C6 69°; S2-C5-C6-C7 176°; C5-C6-C7-Cl8 65°; C6-C7-C9-F10 63°", "relative_energy_kcal_per_mol": 0.54}
{"conformer": "4", "shape": "C1-S2-C5-C6 -97°; S2-C5-C6-C7 63°; C5-C6-C7-Cl8 58°; C6-C7-C9-F10 -55°", "relative_energy_kcal_per_mol": 0.72}
{"conformer": "5", "shape": "C1-S2-C5-C6 -59°; S2-C5-C6-C7 -62°; C5-C6-C7-Cl8 -175°; C6-C7-C9-F10 -46°", "relative_energy_kcal_per_mol": 0.91}